# Bond lengths and angles, computed (isolated molecules, atoms numbered as in the SMILES, hydrogens last)

## C[S@@](=O)C[C@H](O)[C@H](N)O

bond	length (Å)
C1-S2	1.790
S2=O3	1.500
S2-C4	1.798
C4-C5	1.531
C5-O6	1.416
C5-C7	1.533
C7-N8	1.447
C7-O9	1.407

angle	value (degrees)
C1-S2-O3	105.3
C1-S2-C4	96.4
O3-S2-C4	105.8
S2-C4-C5	115.4
C4-C5-O6	106.9
C4-C5-C7	116.2
O6-C5-C7	108.6
C5-C7-N8	108.4
C5-C7-O9	113.0
N8-C7-O9	115.8

## C[S@@](=O)C[C@@H](O)[C@@H](O)B(O)O

bond	length (Å)
C1-S2	1.790
S2=O3	1.497
S2-C4	1.801
C4-C5	1.523
C5-O6	1.420
C5-C7	1.526
C7-O8	1.426
C7-B9	1.590
B9-O10	1.350
B9-O11	1.365

angle	value (degrees)
C1-S2-O3	106.5
C1-S2-C4	97.2
O3-S2-C4	105.6
S2-C4-C5	109.0
C4-C5-O6	110.7
C4-C5-C7	110.7
O6-C5-C7	106.8
C5-C7-O8	108.1
C5-C7-B9	112.3
O8-C7-B9	112.9
C7-B9-O10	123.5
C7-B9-O11	115.7
O10-B9-O11	120.7